Conformers, computed (isolated molecules, atoms numbered as in the SMILES, hydrogens last, machine-learned potential, ±0.4 kJ/mol)

NC(=O)C[C@H](CO)c1ccc(N)cc1

conformer: shape | ΔE (kJ/mol)
1: H15-N1-C2-O3 168°; N1-C2-C4-C5 112°; C2-C4-C5-C6 54°; C4-C5-C6-O7 43°; C5-C6-O7-H22 -80°; hydrogen bond O7-H···O3 2.03 Å | 0.0
2: H15-N1-C2-O3 12°; N1-C2-C4-C5 93°; C2-C4-C5-C6 72°; C4-C5-C6-O7 -64°; C5-C6-O7-H22 60°; hydrogen bond O7-H···O3 1.92 Å | 3.7
3: H15-N1-C2-O3 176°; N1-C2-C4-C5 174°; C2-C4-C5-C6 -80°; C4-C5-C6-O7 47°; C5-C6-O7-H22 40°; hydrogen bond O7-H···O3 2.07 Å | 5.8
4: H15-N1-C2-O3 -168°; N1-C2-C4-C5 -132°; C2-C4-C5-C6 -168°; C4-C5-C6-O7 59°; C5-C6-O7-H22 64° | 10.3
5: H15-N1-C2-O3 -12°; N1-C2-C4-C5 -105°; C2-C4-C5-C6 -171°; C4-C5-C6-O7 58°; C5-C6-O7-H22 63° | 10.6

NC(=O)C[C@H](CO)c1ccncc1

1: H14-N1-C2-O3 4°; N1-C2-C4-C5 116°; C2-C4-C5-C6 53°; C4-C5-C6-O7 44°; C5-C6-O7-H21 -81°; hydrogen bond O7-H···O3 2.02 Å | 0.0
2: H14-N1-C2-O3 0°; N1-C2-C4-C5 -113°; C2-C4-C5-C6 -76°; C4-C5-C6-O7 75°; C5-C6-O7-H21 -57°; hydrogen bond O7-H···O3 1.83 Å | 6.1
3: H14-N1-C2-O3 0°; N1-C2-C4-C5 157°; C2-C4-C5-C6 -72°; C4-C5-C6-O7 -62°; C5-C6-O7-H21 -69° | 6.8
4: H14-N1-C2-O3 -172°; N1-C2-C4-C5 -138°; C2-C4-C5-C6 -171°; C4-C5-C6-O7 178°; C5-C6-O7-H21 61° | 9.0
5: H14-N1-C2-O3 4°; N1-C2-C4-C5 -148°; C2-C4-C5-C6 -170°; C4-C5-C6-O7 60°; C5-C6-O7-H21 176° | 10.8

NC(=O)C[C@H]([SiH3])CO

1: H9-N1-C2-O3 -2°; N1-C2-C4-C5 -132°; C2-C4-C5-Si6 58°; C4-C5-C7-O8 87°; C5-C7-O8-H19 -64°; hydrogen bond O8-H···O3 1.85 Å | 0.0
2: H9-N1-C2-O3 -6°; N1-C2-C4-C5 -171°; C2-C4-C5-Si6 -157°; C4-C5-C7-O8 -48°; C5-C7-O8-H19 -40°; hydrogen bond O8-H···O3 2.09 Å | 2.4
3: H9-N1-C2-O3 -177°; N1-C2-C4-C5 98°; C2-C4-C5-Si6 172°; C4-C5-C7-O8 51°; C5-C7-O8-H19 -80°; hydrogen bond O8-H···O3 2.04 Å | 3.0
4: H9-N1-C2-O3 162°; N1-C2-C4-C5 99°; C2-C4-C5-Si6 65°; C4-C5-C7-O8 -47°; C5-C7-O8-H19 -67° | 5.6

N[C@H](CO)CC(F)(F)F

1: H10-N1-C2-C3 171°; N1-C2-C3-O4 -59°; C2-C3-O4-H15 46°; N1-C2-C5-C6 -77°; C2-C5-C6-F7 -58°; hydrogen bond O4-H···N1 2.28 Å | 0.0
2: H10-N1-C2-C3 -166°; N1-C2-C3-O4 54°; C2-C3-O4-H15 -39°; N1-C2-C5-C6 -74°; C2-C5-C6-F7 61°; hydrogen bond O4-H···N1 2.18 Å | 2.0
3: H10-N1-C2-C3 -67°; N1-C2-C3-O4 -57°; C2-C3-O4-H15 44°; N1-C2-C5-C6 -156°; C2-C5-C6-F7 -59°; hydrogen bond O4-H···N1 2.25 Å | 5.2
4: H10-N1-C2-C3 -51°; N1-C2-C3-O4 59°; C2-C3-O4-H15 73°; N1-C2-C5-C6 -78°; C2-C5-C6-F7 179° | 7.1
5: H10-N1-C2-C3 70°; N1-C2-C3-O4 178°; C2-C3-O4-H15 -172°; N1-C2-C5-C6 -73°; C2-C5-C6-F7 -59° | 10.7

N[C@H](CO)CCCO

1: H9-N1-C2-C3 67°; N1-C2-C3-O4 53°; C2-C3-O4-H14 77°; N1-C2-C5-C6 -77°; C2-C5-C6-C7 67°; hydrogen bond O8-H···N1 1.87 Å | 0.0
2: H9-N1-C2-C3 -164°; N1-C2-C3-O4 54°; C2-C3-O4-H14 -38°; N1-C2-C5-C6 -54°; C2-C5-C6-C7 -57°; hydrogen bond N1-H···O8 2.29 Å; hydrogen bond O4-H···N1 2.18 Å | 5.1
3: H9-N1-C2-C3 41°; N1-C2-C3-O4 -58°; C2-C3-O4-H14 -70°; N1-C2-C5-C6 -84°; C2-C5-C6-C7 51°; hydrogen bond O8-H···N1 2.00 Å | 5.4
4: H9-N1-C2-C3 -164°; N1-C2-C3-O4 54°; C2-C3-O4-H14 -39°; N1-C2-C5-C6 179°; C2-C5-C6-C7 58°; hydrogen bond O4-H···N1 2.17 Å | 12.5
5: H9-N1-C2-C3 -165°; N1-C2-C3-O4 57°; C2-C3-O4-H14 -41°; N1-C2-C5-C6 61°; C2-C5-C6-C7 -177°; hydrogen bond O4-H···N1 2.21 Å | 13.0

N[C@H](CO)CCO

1: H8-N1-C2-C3 165°; N1-C2-C3-O4 -48°; C2-C3-O4-H13 38°; N1-C2-C5-C6 61°; C2-C5-C6-O7 75°; hydrogen bond O4-H···N1 2.11 Å; hydrogen bond O7-H···O4 1.87 Å | 0.0
2: H8-N1-C2-C3 -59°; N1-C2-C3-O4 176°; C2-C3-O4-H13 -70°; N1-C2-C5-C6 -64°; C2-C5-C6-O7 68°; hydrogen bond O7-H···N1 2.02 Å | 6.3
3: H8-N1-C2-C3 79°; N1-C2-C3-O4 54°; C2-C3-O4-H13 -39°; N1-C2-C5-C6 -57°; C2-C5-C6-O7 -56°; hydrogen bond O4-H···N1 2.19 Å | 6.7
4: H8-N1-C2-C3 -62°; N1-C2-C3-O4 -65°; C2-C3-O4-H13 -79°; N1-C2-C5-C6 175°; C2-C5-C6-O7 -79°; hydrogen bond O4-H···O7 2.03 Å | 6.9
5: H8-N1-C2-C3 -170°; N1-C2-C3-O4 -175°; C2-C3-O4-H13 78°; N1-C2-C5-C6 68°; C2-C5-C6-O7 81°; hydrogen bond O4-H···O7 2.01 Å | 8.4